Bond lengths and angles (computed, isolated molecules, atoms numbered as in the SMILES, hydrogens last)

CN(C)CNC(=O)c1cccc(C(C)(C)C)c1

{"bond": "C1-N2", "length_angstrom": 1.450}
{"bond": "N2-C3", "length_angstrom": 1.454}
{"bond": "N2-C4", "length_angstrom": 1.441}
{"bond": "C4-N5", "length_angstrom": 1.459}
{"bond": "N5-C6", "length_angstrom": 1.361}
{"bond": "C6=O7", "length_angstrom": 1.220}
{"bond": "C6-C8", "length_angstrom": 1.498}
{"bond": "C8:C9", "length_angstrom": 1.396}
{"bond": "C9:C10", "length_angstrom": 1.387}
{"bond": "C10:C11", "length_angstrom": 1.393}
{"bond": "C11:C12", "length_angstrom": 1.395}
{"bond": "C12-C13", "length_angstrom": 1.524}
{"bond": "C13-C14", "length_angstrom": 1.526}
{"bond": "C13-C15", "length_angstrom": 1.533}
{"bond": "C13-C16", "length_angstrom": 1.533}
{"bond": "C12:C17", "length_angstrom": 1.397}
{"bond": "C17:C8", "length_angstrom": 1.390}

{"angle": "C1-N2-C3", "value_degrees": 111.0}
{"angle": "C1-N2-C4", "value_degrees": 112.4}
{"angle": "C3-N2-C4", "value_degrees": 112.3}
{"angle": "N2-C4-N5", "value_degrees": 115.7}
{"angle": "C4-N5-C6", "value_degrees": 122.0}
{"angle": "N5-C6-O7", "value_degrees": 122.6}
{"angle": "N5-C6-C8", "value_degrees": 115.8}
{"angle": "O7-C6-C8", "value_degrees": 121.6}
{"angle": "C6-C8-C9", "value_degrees": 123.2}
{"angle": "C6-C8-C17", "value_degrees": 117.1}
{"angle": "C9-C8-C17", "value_degrees": 119.7}
{"angle": "C8-C9-C10", "value_degrees": 119.3}
{"angle": "C9-C10-C11", "value_degrees": 120.5}
{"angle": "C10-C11-C12", "value_degrees": 121.1}

CN(C)CNC(=O)c1cccc(C(F)(F)F)c1

{"bond": "C1-N2", "length_angstrom": 1.454}
{"bond": "N2-C3", "length_angstrom": 1.450}
{"bond": "N2-C4", "length_angstrom": 1.440}
{"bond": "C4-N5", "length_angstrom": 1.462}
{"bond": "N5-C6", "length_angstrom": 1.359}
{"bond": "C6=O7", "length_angstrom": 1.219}
{"bond": "C6-C8", "length_angstrom": 1.500}
{"bond": "C8:C9", "length_angstrom": 1.394}
{"bond": "C9:C10", "length_angstrom": 1.388}
{"bond": "C10:C11", "length_angstrom": 1.391}
{"bond": "C11:C12", "length_angstrom": 1.389}
{"bond": "C12-C13", "length_angstrom": 1.500}
{"bond": "C13-F14", "length_angstrom": 1.339}
{"bond": "C13-F15", "length_angstrom": 1.336}
{"bond": "C13-F16", "length_angstrom": 1.341}
{"bond": "C12:C17", "length_angstrom": 1.391}
{"bond": "C17:C8", "length_angstrom": 1.392}

{"angle": "C1-N2-C3", "value_degrees": 111.2}
{"angle": "C1-N2-C4", "value_degrees": 112.4}
{"angle": "C3-N2-C4", "value_degrees": 112.5}
{"angle": "N2-C4-N5", "value_degrees": 115.5}
{"angle": "C4-N5-C6", "value_degrees": 122.1}
{"angle": "N5-C6-O7", "value_degrees": 123.1}
{"angle": "N5-C6-C8", "value_degrees": 115.9}
{"angle": "O7-C6-C8", "value_degrees": 121.0}
{"angle": "C6-C8-C9", "value_degrees": 117.5}
{"angle": "C6-C8-C17", "value_degrees": 122.9}
{"angle": "C9-C8-C17", "value_degrees": 119.6}
{"angle": "C8-C9-C10", "value_degrees": 120.3}
{"angle": "C9-C10-C11", "value_degrees": 120.2}
{"angle": "C10-C11-C12", "value_degrees": 119.4}

CN(C)CNC(=O)c1cccc(C(N)=O)c1

{"bond": "C1-N2", "length_angstrom": 1.450}
{"bond": "N2-C3", "length_angstrom": 1.453}
{"bond": "N2-C4", "length_angstrom": 1.441}
{"bond": "C4-N5", "length_angstrom": 1.460}
{"bond": "N5-C6", "length_angstrom": 1.358}
{"bond": "C6=O7", "length_angstrom": 1.220}
{"bond": "C6-C8", "length_angstrom": 1.500}
{"bond": "C8:C9", "length_angstrom": 1.395}
{"bond": "C9:C10", "length_angstrom": 1.387}
{"bond": "C10:C11", "length_angstrom": 1.392}
{"bond": "C11:C12", "length_angstrom": 1.393}
{"bond": "C12-C13", "length_angstrom": 1.497}
{"bond": "C13-N14", "length_angstrom": 1.364}
{"bond": "C13=O15", "length_angstrom": 1.217}
{"bond": "C12:C16", "length_angstrom": 1.393}
{"bond": "C16:C8", "length_angstrom": 1.390}

{"angle": "C1-N2-C3", "value_degrees": 111.1}
{"angle": "C1-N2-C4", "value_degrees": 112.4}
{"angle": "C3-N2-C4", "value_degrees": 112.4}
{"angle": "N2-C4-N5", "value_degrees": 115.5}
{"angle": "C4-N5-C6", "value_degrees": 122.0}
{"angle": "N5-C6-O7", "value_degrees": 123.0}
{"angle": "N5-C6-C8", "value_degrees": 116.0}
{"angle": "O7-C6-C8", "value_degrees": 121.0}
{"angle": "C6-C8-C9", "value_degrees": 117.4}
{"angle": "C6-C8-C16", "value_degrees": 123.0}
{"angle": "C9-C8-C16", "value_degrees": 119.5}
{"angle": "C8-C9-C10", "value_degrees": 120.2}
{"angle": "C9-C10-C11", "value_degrees": 120.1}
{"angle": "C10-C11-C12", "value_degrees": 120.0}